## Bond strengths (computed, gas phase, 298.15 K, ±0.5 kcal/mol)

### O=Cc1cc(CO)n[nH]1

bond	radicals formed	bond dissociation enthalpy (kcal/mol)
C-C	formyl radical, [CH]=O + OCc1c[c][nH]n1	105.8
C-C	O=Cc1c[c]n[nH]1 + [CH2]O	105.5
C-O	[CH2]c1cc(C=O)[nH]n1 + hydroxyl radical, [OH]	83.4
C-H	O=[C]c1cc(CO)n[nH]1 + hydrogen atom, [H]	92.2
C-H	O=Cc1[c]c(CO)n[nH]1 + hydrogen atom, [H]	121.0
C-H	O=Cc1cc([CH]O)n[nH]1 + hydrogen atom, [H]	83.0
O-H	[O]Cc1cc(C=O)[nH]n1 + hydrogen atom, [H]	105.3
N-H	O=CC1=CC(CO)=N[N]1 + hydrogen atom, [H]	108.5

### O=Cc1cc(Cl)n[nH]1

bond	radicals formed	bond dissociation enthalpy (kcal/mol)
C-C	formyl radical, [CH]=O + Clc1c[c][nH]n1	105.7
C-Cl	O=Cc1c[c]n[nH]1 + chlorine atom, [Cl]	99.6
C-H	O=[C]c1cc(Cl)n[nH]1 + hydrogen atom, [H]	92.5
C-H	O=Cc1[c]c(Cl)n[nH]1 + hydrogen atom, [H]	122.3
N-H	O=CC1=CC(Cl)=N[N]1 + hydrogen atom, [H]	107.1

### O=Cc1cc(F)n[nH]1

bond	radicals formed	bond dissociation enthalpy (kcal/mol)
C-C	formyl radical, [CH]=O + Fc1c[c][nH]n1	105.7
C-F	O=Cc1c[c]n[nH]1 + fluorine atom, [F]	129.4
C-H	O=[C]c1cc(F)n[nH]1 + hydrogen atom, [H]	92.5
C-H	O=Cc1[c]c(F)n[nH]1 + hydrogen atom, [H]	122.6
N-H	O=CC1=CC(F)=N[N]1 + hydrogen atom, [H]	107.5

### O=Cc1cc(O)[nH]n1

bond	radicals formed	bond dissociation enthalpy (kcal/mol)
C-C	formyl radical, [CH]=O + Oc1c[c]n[nH]1	103.9
C-O	O=Cc1c[c][nH]n1 + hydroxyl radical, [OH]	116.5
C-H	O=[C]c1cc(O)[nH]n1 + hydrogen atom, [H]	92.4
C-H	O=Cc1[c]c(O)[nH]n1 + hydrogen atom, [H]	122.6
O-H	[O]c1cc(C=O)n[nH]1 + hydrogen atom, [H]	79.3
N-H	O=CC1=N[N]C(O)=C1 + hydrogen atom, [H]	97.3

### O=Cc1cc(O)n[nH]1

bond	radicals formed	bond dissociation enthalpy (kcal/mol)
C-C	formyl radical, [CH]=O + Oc1c[c][nH]n1	106.1
C-O	O=Cc1c[c]n[nH]1 + hydroxyl radical, [OH]	117.9
C-H	O=[C]c1cc(O)n[nH]1 + hydrogen atom, [H]	92.4
C-H	O=Cc1[c]c(O)n[nH]1 + hydrogen atom, [H]	122.2
O-H	[O]c1cc(C=O)[nH]n1 + hydrogen atom, [H]	89.2
N-H	O=CC1=CC(O)=N[N]1 + hydrogen atom, [H]	100.7

### O=Cc1ccn[nH]1

bond	radicals formed	bond dissociation enthalpy (kcal/mol)
C-C	formyl radical, [CH]=O + [c]1ccn[nH]1	106.6
C-H	O=[C]c1ccn[nH]1 + hydrogen atom, [H]	92.2
C-H	O=Cc1[c]cn[nH]1 + hydrogen atom, [H]	120.9
C-H	O=Cc1c[c]n[nH]1 + hydrogen atom, [H]	118.2
N-H	O=CC1=CC=N[N]1 + hydrogen atom, [H]	111.9

### O=[N+]([O-])c1cc(-c2ccccc2)[nH]n1

bond	radicals formed	bond dissociation enthalpy (kcal/mol)
C-C	O=[N+]([O-])c1c[c][nH]n1 + phenyl radical, [c]1ccccc1	126.6
C-H	O=[N+]([O-])c1[c]c(-c2ccccc2)[nH]n1 + hydrogen atom, [H]	122.8
C-H	O=[N+]([O-])c1cc(-c2[c]cccc2)[nH]n1 + hydrogen atom, [H]	112.0
C-H	O=[N+]([O-])c1cc(-c2c[c]ccc2)[nH]n1 + hydrogen atom, [H]	113.2
C-H	O=[N+]([O-])c1cc(-c2cc[c]cc2)[nH]n1 + hydrogen atom, [H]	113.3
N-H	O=[N+]([O-])C1=N[N]C(c2ccccc2)=C1 + hydrogen atom, [H]	102.5
C-N	O=[N+][O-] + [c]1cc(-c2ccccc2)[nH]n1	74.4

### O=[N+]([O-])c1cc(CF)n[nH]1

bond	radicals formed	bond dissociation enthalpy (kcal/mol)
C-C	O=[N+]([O-])c1c[c]n[nH]1 + [CH2]F	109.1
C-F	[CH2]c1cc([N+](=O)[O-])[nH]n1 + fluorine atom, [F]	100.2
C-H	O=[N+]([O-])c1[c]c(CF)n[nH]1 + hydrogen atom, [H]	122.5
C-H	O=[N+]([O-])c1cc([CH]F)n[nH]1 + hydrogen atom, [H]	90.6
N-H	O=[N+]([O-])C1=CC(CF)=N[N]1 + hydrogen atom, [H]	110.5
C-N	O=[N+][O-] + FCc1c[c][nH]n1	75.2